Acidities (computed, gas phase, 298.15 K, from a machine-learned potential, ±0.5 kcal/mol):

C=CC1NC1C1CCC1

ion formed	atom	deprotonation enthalpy (kcal/mol)
C=CC1[N-]C1C1CCC1	N	379.5

C=CC1NC1CO

ion formed	atom	deprotonation enthalpy (kcal/mol)
C=CC1NC1C[O-]	O	363.7
C=CC1[N-]C1CO	N	369.3

C=CCC1NC1C

ion formed	atom	deprotonation enthalpy (kcal/mol)
C=CCC1[N-]C1C	N	383.9

CC(=O)C1NC1CF

ion formed	atom	deprotonation enthalpy (kcal/mol)
[CH2-]C(=O)C1NC1CF	C	356.0
CC(=O)C1[N-]C1CF	N	373.6
CC(=O)[C-]1NC1CF	C	373.9

CC(=O)NC1NC1C

ion formed	atom	deprotonation enthalpy (kcal/mol)
CC(=O)[N-]C1NC1C	N	353.6
CC(=O)NC1[N-]C1C	N	372.0
[CH2-]C(=O)NC1NC1C	C	372.1

CC(=O)OC1NC1F

ion formed	atom	deprotonation enthalpy (kcal/mol)
CC(=O)OC1[N-]C1F	N	353.1
[CH2-]C(=O)OC1NC1F	C	359.8

CC(C)C1NC1C(F)F

ion formed	atom	deprotonation enthalpy (kcal/mol)
CC(C)C1[N-]C1C(F)F	N	372.7

CC(C)C1NC1CN

ion formed	atom	deprotonation enthalpy (kcal/mol)
CC(C)C1[N-]C1CN	N	381.2
CC(C)C1NC1C[NH-]	N	386.9

CC1NC1CC(=O)O

ion formed	atom	deprotonation enthalpy (kcal/mol)
CC1NC1CC(=O)[O-]	O	338.9
CC1NC1[CH-]C(=O)O	C	360.9

CCC1NC1C(N)=O

ion formed	atom	deprotonation enthalpy (kcal/mol)
CCC1NC1C([NH-])=O	N	354.1
CCC1[N-]C1C(N)=O	N	370.8
CCC1N[C-]1C(N)=O	C	383.7

CCC1NC1N(C)C

ion formed	atom	deprotonation enthalpy (kcal/mol)
CCC1[N-]C1N(C)C	N	382.4